Torsional energies (calculated, gas phase, the rest relaxed at each angle, atoms numbered as in the SMILES, hydrogens last, machine-learned potential, ±0.1 kcal/mol):

FC[C@@H]1CN1:

F1-C2-C3-C4 angle (degrees)  relative energy (kcal/mol)
-165                         3.9
-150                         4.6
-135                         3.9
-120                         2.5
-105                         1.3
-90                          0.9
-75                          1.1
-60                          2.0
-45                          3.0
-30                          3.4
-15                          2.9
0                            1.7
15                           0.5
30                           0.0
45                           0.5
60                           1.7
75                           3.0
90                           3.3
105                          2.6
120                          1.4
135                          0.5
150                          0.3
165                          1.0
180                          2.4

CS(=O)(=O)[C@@H]1CC=CCC1:

C1-S2-C5-C6 angle (degrees)  relative energy (kcal/mol)
-165                         0.3
-150                         1.1
-135                         2.4
-120                         3.2
-105                         2.8
-90                          1.5
-75                          0.4
-60                          0.0
-45                          0.5
-30                          1.8
-15                          3.5
0                            4.4
15                           4.0
30                           2.7
45                           1.3
60                           0.5
75                           0.4
90                           1.4
105                          3.1
120                          4.3
135                          4.1
150                          2.7
165                          1.3
180                          0.3